Electron affinities of radicals (calculated, gas phase, 298.15 K, from a machine-learned potential, ±0.5 kcal/mol)

radical: anion, electron affinity (kcal/mol)
- C=C[C](C#N)CC(C=C)C(=C)C: C=C[C-](C#N)CC(C=C)C(=C)C, 38.5